**Deprotonation enthalpies of COC(=O)NCN (calculated, isolated molecules, 298.15 K, machine-learned potential, ±0.019 eV)**

ion formed,atom,deprotonation enthalpy (eV)
COC(=O)[N-]CN,N,15.536
COC(=O)NC[NH-],N,16.644